Effects of one substituent, computed (isolated molecules, 298.15 K, machine-learned potential, ±0.6 kcal/mol)

Bond dissociation enthalpy:

substituent	molecule	product	bond dissociation enthalpy (kcal/mol)
methyl	Cc1cccc(CCO)c1	Cc1[c]ccc(CCO)c1 + [H]	112.9
mercapto	OCCc1cccc(S)c1	OCCc1cc[c]c(S)c1 + [H]	113.2
hydroxy	OCCc1cccc(O)c1	OCCc1cc[c]c(O)c1 + [H]	113.6
ethynyl	C#Cc1cccc(CCO)c1	C#Cc1[c]ccc(CCO)c1 + [H]	114.3
fluoro	OCCc1cccc(F)c1	OCCc1cc[c]c(F)c1 + [H]	115.5

substituent	molecule	product	bond dissociation enthalpy (kcal/mol)
cyano	C#CCC(=O)c1cccc(C#N)c1	C#CC[C]=O + N#Cc1c[c]ccc1	98.5
ethynyl	C#CCC(=O)c1cccc(C#C)c1	C#CC[C]=O + C#Cc1c[c]ccc1	98.7
aminomethyl	C#CCC(=O)c1cccc(CN)c1	C#CC[C]=O + NCc1c[c]ccc1	99.0
methoxy	C#CCC(=O)c1cccc(OC)c1	C#CC[C]=O + COc1c[c]ccc1	99.2
carbamoyl	C#CCC(=O)c1cccc(C(N)=O)c1	C#CC[C]=O + NC(=O)c1c[c]ccc1	99.3

Deprotonation enthalpy:

substituent	molecule	product	deprotonation enthalpy (kcal/mol)
methylsulfonyl	CCNC(=O)c1cccc(S(C)(=O)=O)c1	CC[N-]C(=O)c1cccc(S(C)(=O)=O)c1	345.1
formyl	CCNC(=O)c1cccc(C=O)c1	CC[N-]C(=O)c1cccc(C=O)c1	346.4
phenyl	CCNC(=O)c1cccc(-c2ccccc2)c1	CC[N-]C(=O)c1cccc(-c2ccccc2)c1	351.5
hydroxy	CCNC(=O)c1cccc(O)c1	CC[N-]C(=O)c1cccc(O)c1	352.0
tert-butyl	CCNC(=O)c1cccc(C(C)(C)C)c1	CC[N-]C(=O)c1cccc(C(C)(C)C)c1	353.4